## Conformers, computed (isolated molecules, atoms numbered as in the SMILES, hydrogens last, from a machine-learned potential, ±0.1 kcal/mol)

### O=[N+]([O-])O[C@H]1C[C@@H](C(F)(F)F)CO1

conformer	shape	energy above the lowest (kcal/mol)
1	O1-N2-O4-C5 167°; N2-O4-C5-C6 172°; C6-C7-C8-F9 176°	0.00
2	O1-N2-O4-C5 -13°; N2-O4-C5-C6 172°; C6-C7-C8-F9 177°	0.00
3	O1-N2-O4-C5 -179°; N2-O4-C5-C6 77°; C6-C7-C8-F9 54°	1.67

### C=C[C@H](O)/C=C/c1ccc(OC)cc1

conformer	shape	energy above the lowest (kcal/mol)
1	C1-C2-C3-O4 5°; C2-C3-O4-H19 -172°; C2-C3-C5-C6 -120°; C5-C6-C7-C8 -6°; C9-C10-O11-C12 180°	0.00
2	C1-C2-C3-O4 4°; C2-C3-O4-H19 -172°; C2-C3-C5-C6 -120°; C5-C6-C7-C8 -10°; C9-C10-O11-C12 1°	0.17
3	C1-C2-C3-O4 144°; C2-C3-O4-H19 -179°; C2-C3-C5-C6 -119°; C5-C6-C7-C8 -174°; C9-C10-O11-C12 1°	0.52
4	C1-C2-C3-O4 -125°; C2-C3-O4-H19 -168°; C2-C3-C5-C6 -124°; C5-C6-C7-C8 -6°; C9-C10-O11-C12 180°	0.56

### C=C[C@H](O)/C=C\c1ccc(OC)cc1

conformer	shape	energy above the lowest (kcal/mol)
1	C1-C2-C3-O4 140°; C2-C3-O4-H19 176°; C2-C3-C5-C6 -108°; C5-C6-C7-C8 -145°; C9-C10-O11-C12 180°	0.00
2	C1-C2-C3-O4 139°; C2-C3-O4-H19 175°; C2-C3-C5-C6 -107°; C5-C6-C7-C8 -146°; C9-C10-O11-C12 0°	0.13
3	C1-C2-C3-O4 2°; C2-C3-O4-H19 -177°; C2-C3-C5-C6 -111°; C5-C6-C7-C8 -141°; C9-C10-O11-C12 179°	0.37
4	C1-C2-C3-O4 2°; C2-C3-O4-H19 -178°; C2-C3-C5-C6 -112°; C5-C6-C7-C8 -142°; C9-C10-O11-C12 -1°	0.49